# Conformers, calculated (isolated molecules, atoms numbered as in the SMILES, hydrogens last, ±0.1 kcal/mol)

## O=C(O)[C@@H]1CC[C@H](OCc2cccc3cccnc23)[C@H]1F

conformer: shape | ΔE (kcal/mol)
1: O1-C2-O3-H22 3°; O1-C2-C4-C5 -12°; C6-C7-O8-C9 155°; C7-O8-C9-C10 73°; O8-C9-C10-C11 -108° | 0.00
2: O1-C2-O3-H22 -1°; O1-C2-C4-C5 99°; C6-C7-O8-C9 174°; C7-O8-C9-C10 -174°; O8-C9-C10-C11 1° | 1.25
3: O1-C2-O3-H22 0°; O1-C2-C4-C5 133°; C6-C7-O8-C9 174°; C7-O8-C9-C10 -66°; O8-C9-C10-C11 103° | 1.32
4: O1-C2-O3-H22 -1°; O1-C2-C4-C5 93°; C6-C7-O8-C9 75°; C7-O8-C9-C10 179°; O8-C9-C10-C11 1° | 1.42
5: O1-C2-O3-H22 0°; O1-C2-C4-C5 132°; C6-C7-O8-C9 71°; C7-O8-C9-C10 -175°; O8-C9-C10-C11 6° | 1.80

## O=C(O)[C@@H]1CC[C@@H](Oc2ccoc2F)[C@@H]1C(F)(F)F

1: O1-C2-O3-H20 3°; O1-C2-C4-C5 11°; C6-C7-O8-C9 -177°; C7-O8-C9-C10 65°; C7-C15-C16-F17 -57° | 0.00
2: O1-C2-O3-H20 3°; O1-C2-C4-C5 10°; C6-C7-O8-C9 -72°; C7-O8-C9-C10 175°; C7-C15-C16-F17 -55° | 0.18
3: O1-C2-O3-H20 3°; O1-C2-C4-C5 36°; C6-C7-O8-C9 -75°; C7-O8-C9-C10 -179°; C7-C15-C16-F17 58° | 0.35
4: O1-C2-O3-H20 2°; O1-C2-C4-C5 38°; C6-C7-O8-C9 -76°; C7-O8-C9-C10 -73°; C7-C15-C16-F17 -61° | 0.54
5: O1-C2-O3-H20 3°; O1-C2-C4-C5 37°; C6-C7-O8-C9 63°; C7-O8-C9-C10 92°; C7-C15-C16-F17 -56° | 1.62

## O=C(O)[C@@H]1CC[C@@H](Oc2ccoc2F)[C@H]1C(F)(F)F

1: O1-C2-O3-H20 0°; O1-C2-C4-C5 92°; C6-C7-O8-C9 -78°; C7-O8-C9-C10 -79°; C7-C15-C16-F17 72° | 0.00
2: O1-C2-O3-H20 0°; O1-C2-C4-C5 91°; C6-C7-O8-C9 -77°; C7-O8-C9-C10 177°; C7-C15-C16-F17 -49° | 0.10
3: O1-C2-O3-H20 0°; O1-C2-C4-C5 104°; C6-C7-O8-C9 -155°; C7-O8-C9-C10 167°; C7-C15-C16-F17 173° | 1.47
4: O1-C2-O3-H20 0°; O1-C2-C4-C5 101°; C6-C7-O8-C9 -74°; C7-O8-C9-C10 175°; C7-C15-C16-F17 -70° | 2.03

## O=C(O)[C@@H]1CC[C@H](Oc2ccoc2F)[C@@H]1C(F)(F)F

1: O1-C2-O3-H20 3°; O1-C2-C4-C5 9°; C6-C7-O8-C9 166°; C7-O8-C9-C10 178°; C7-C15-C16-F17 69° | 0.00
2: O1-C2-O3-H20 4°; O1-C2-C4-C5 21°; C6-C7-O8-C9 71°; C7-O8-C9-C10 -168°; C7-C15-C16-F17 48° | 0.04
3: O1-C2-O3-H20 3°; O1-C2-C4-C5 4°; C6-C7-O8-C9 69°; C7-O8-C9-C10 -168°; C7-C15-C16-F17 -167° | 1.09
4: O1-C2-O3-H20 -2°; O1-C2-C4-C5 -162°; C6-C7-O8-C9 165°; C7-O8-C9-C10 177°; C7-C15-C16-F17 69° | 1.30

## O=C(O)[C@H]1CC[C@@H](S(=O)(=O)Nc2cncnc2)CC1

1: O1-C2-O3-H20 1°; O1-C2-C4-C5 -118°; C6-C7-S8-O9 71°; C7-S8-N11-C12 -76°; S8-N11-C12-C13 134°; C2 on C4 equatorial; S8 on C7 axial | 0.00
2: O1-C2-O3-H20 -1°; O1-C2-C4-C5 -7°; C6-C7-S8-O9 -173°; C7-S8-N11-C12 117°; S8-N11-C12-C13 -48°; C2 on C4 equatorial; S8 on C7 axial | 0.14
3: O1-C2-O3-H20 1°; O1-C2-C4-C5 132°; C6-C7-S8-O9 74°; C7-S8-N11-C12 -115°; S8-N11-C12-C13 43°; C2 on C4 equatorial; S8 on C7 axial | 0.76
4: O1-C2-O3-H20 -1°; O1-C2-C4-C5 -10°; C6-C7-S8-O9 -168°; C7-S8-N11-C12 -58°; S8-N11-C12-C13 130° | 1.54
5: O1-C2-O3-H20 -1°; O1-C2-C4-C5 -26°; C6-C7-S8-O9 -65°; C7-S8-N11-C12 56°; S8-N11-C12-C13 -130° | 2.62

## O=C(O)[C@@H]1CC[C@@H](S(=O)(=O)Nc2ncno2)CSC1

1: O1-C2-O3-H20 1°; O1-C2-C4-C5 145°; C6-C7-S8-O9 -179°; C7-S8-N11-C12 -76°; S8-N11-C12-N13 30° | 0.00
2: O1-C2-O3-H20 0°; O1-C2-C4-C5 129°; C6-C7-S8-O9 -179°; C7-S8-N11-C12 -74°; S8-N11-C12-N13 30° | 0.19
3: O1-C2-O3-H20 0°; O1-C2-C4-C5 4°; C6-C7-S8-O9 47°; C7-S8-N11-C12 -74°; S8-N11-C12-N13 28° | 0.54
4: O1-C2-O3-H20 1°; O1-C2-C4-C5 146°; C6-C7-S8-O9 -61°; C7-S8-N11-C12 97°; S8-N11-C12-N13 144° | 1.89
5: O1-C2-O3-H20 1°; O1-C2-C4-C5 13°; C6-C7-S8-O9 -55°; C7-S8-N11-C12 85°; S8-N11-C12-N13 146° | 2.33